**Computed conformers (gas phase, atoms numbered as in the SMILES, hydrogens last, ±0.4 kJ/mol)**

**C#C[C@H]1C[C@]2(C#N)NC[C@@H](NCC(F)(F)F)[C@@H]2[C@H]1C=O**

| conformer | shape | ΔE (kJ/mol) |
| --- | --- | --- |
| 1 | C9-C10-N11-C12 178°; C10-N11-C12-C13 69°; N11-C12-C13-F14 50°; C17-C18-C19-O20 -13° | 0.00 |
| 2 | C9-C10-N11-C12 -178°; C10-N11-C12-C13 172°; N11-C12-C13-F14 176°; C17-C18-C19-O20 -3° | 2.44 |
| 3 | C9-C10-N11-C12 -63°; C10-N11-C12-C13 -62°; N11-C12-C13-F14 -48°; C17-C18-C19-O20 -18° | 2.55 |
| 4 | C9-C10-N11-C12 -172°; C10-N11-C12-C13 -173°; N11-C12-C13-F14 -174°; C17-C18-C19-O20 -14° | 6.46 |
| 5 | C9-C10-N11-C12 171°; C10-N11-C12-C13 55°; N11-C12-C13-F14 -71°; C17-C18-C19-O20 -127° | 7.36 |

**C#C[C@H]1C[C@@]2(C#N)NC[C@H](NCC(F)(F)F)[C@H]2[C@H]1C=O**

| conformer | shape | ΔE (kJ/mol) |
| --- | --- | --- |
| 1 | C9-C10-N11-C12 58°; C10-N11-C12-C13 62°; N11-C12-C13-F14 -71°; C17-C18-C19-O20 -24°; hydrogen bond N11-H···O20 2.15 Å | 0.00 |
| 2 | C9-C10-N11-C12 154°; C10-N11-C12-C13 68°; N11-C12-C13-F14 -69°; C17-C18-C19-O20 -76° | 4.07 |
| 3 | C9-C10-N11-C12 74°; C10-N11-C12-C13 -112°; N11-C12-C13-F14 60°; C17-C18-C19-O20 -25°; hydrogen bond N11-H···O20 2.14 Å | 5.11 |
| 4 | C9-C10-N11-C12 90°; C10-N11-C12-C13 -69°; N11-C12-C13-F14 -173°; C17-C18-C19-O20 -74° | 7.60 |
| 5 | C9-C10-N11-C12 70°; C10-N11-C12-C13 60°; N11-C12-C13-F14 -72°; C17-C18-C19-O20 -81° | 12.96 |